Calculated tautomers (gas phase, 298.15 K, ±0.4 kcal/mol):

tautomer A	tautomer B	ΔH (A to B) (kcal/mol)	ΔG (A to B) (kcal/mol)
O=c1cc(OC(F)(F)F)cc[nH]1	Oc1cc(OC(F)(F)F)ccn1	-0.5	-0.3
O=c1cc(S)cc[nH]1	OC1=CC(=S)CC=N1	24.2	23.9
O=c1cc(S)cc[nH]1	OC1=NC=CC(=S)C1	19.4	19.2
O=c1cc(S)cc[nH]1	O=C1CC(=S)CC=N1	25.9	25.5
O=c1cc(S)cc[nH]1	Oc1cc(=S)cc[nH]1	11.7	11.9
O=c1cccc[nH]1 (2-pyridone)	Oc1ccccn1 (2-hydroxypyridine)	-0.8	-0.7